Computed reaction enthalpies from bond strengths (gas phase, 298.15 K, bond dissociation enthalpies in kJ/mol, from a machine-learned potential, ±2 kJ/mol)

SC1CCC(Cl)CC1 + O → OC1CCC(S)CC1 + Cl
Broken: C-Cl in SC1CCC(Cl)CC1 359, O-H in O 496
Formed: C-O in OC1CCC(S)CC1 401, Cl-H in Cl 431
ΔH = 855 - 832 = 23 kJ/mol